Torsional energies of COc1ccc(C(C)=O)cc1, computed (gas phase, the rest relaxed at each angle, atoms numbered as in the SMILES, hydrogens last, machine-learned potential, ±0.1 kcal/mol):

| C5-C6-C7-C8 angle (degrees) | relative energy (kcal/mol) |
| --- | --- |
| 0 | 0.0 |
| 30 | 1.2 |
| 60 | 4.2 |
| 90 | 6.7 |
| 120 | 4.3 |
| 150 | 1.2 |
| 180 | 0.0 |
| 210 | 1.2 |
| 240 | 4.3 |
| 270 | 6.7 |
| 300 | 4.2 |
| 330 | 1.2 |